## Calculated geometry (gas phase, Å, at the energy minimum)

19
C4H12N2O
H -0.897 1.569 -1.832
H 0.728 -2.790 -0.170
H -2.029 0.425 -0.125
H -0.568 0.888 1.799
C -0.318 1.235 0.796
H -0.779 2.221 0.664
H 1.245 -1.303 -0.960
N 1.138 1.285 0.657
H -0.757 0.007 -2.251
H -1.104 -1.488 0.962
O 1.489 -1.425 1.095
H -1.272 -1.737 -0.767
H 1.525 2.035 1.213
H 1.361 1.465 -0.314
H 1.601 -0.458 1.100
N -0.475 0.690 -1.560
C -0.945 0.290 -0.228
C 0.748 -1.705 -0.071
C -0.690 -1.203 -0.007
SMILES: NC[C@@H](N)CCO